Computed isomers (isolated molecules, 298.15 K)

**C12H12O3 (±3 kJ/mol)**

{"isomer": "CC(=O)O/C=C\\C=C/Oc1ccccc1", "enthalpy_above_the_lowest_of_these_kj_per_mol": 0.0}
{"isomer": "C=C/C=C(\\O)C(=O)c1ccc(OC)cc1", "enthalpy_above_the_lowest_of_these_kj_per_mol": 15.8}
{"isomer": "COc1ccc(C#CCCC(=O)O)cc1", "enthalpy_above_the_lowest_of_these_kj_per_mol": 26.0}
{"isomer": "C#CC[C@@H](COc1ccccc1)C(=O)O", "enthalpy_above_the_lowest_of_these_kj_per_mol": 42.6}

**C7H6F3NO2 (±1 kJ/mol)**

{"isomer": "O=[N+]([O-])/C=C/C=C/C=C/C(F)(F)F", "enthalpy_above_the_lowest_of_these_kj_per_mol": 0.0}
{"isomer": "O=[N+]([O-])/C=C/C=C\\C=C\\C(F)(F)F", "enthalpy_above_the_lowest_of_these_kj_per_mol": 7.2}
{"isomer": "O=[N+]([O-])/C=C/C=C/C=C\\C(F)(F)F", "enthalpy_above_the_lowest_of_these_kj_per_mol": 11.3}
{"isomer": "O=[N+]([O-])/C=C/C=C\\C=C/C(F)(F)F", "enthalpy_above_the_lowest_of_these_kj_per_mol": 19.4}

**C10H11NOS (±2 kJ/mol)**

{"isomer": "Cc1ccc(CC(=O)/N=C\\S)cc1", "enthalpy_above_the_lowest_of_these_kj_per_mol": 0.0}
{"isomer": "Cc1ccc(/C=N/C(=O)CS)cc1", "enthalpy_above_the_lowest_of_these_kj_per_mol": 0.3}
{"isomer": "CSCC(=O)/N=C/c1ccccc1", "enthalpy_above_the_lowest_of_these_kj_per_mol": 15.2}
{"isomer": "C=CCCC(=O)/N=C/c1cccs1", "enthalpy_above_the_lowest_of_these_kj_per_mol": 80.7}
{"isomer": "C=CC/C=N/C(=O)Cc1cccs1", "enthalpy_above_the_lowest_of_these_kj_per_mol": 99.6}
{"isomer": "C=CCC(=S)OCc1ccncc1", "enthalpy_above_the_lowest_of_these_kj_per_mol": 106.4}
{"isomer": "O=C(CC1CC1)/N=C/c1cccs1", "enthalpy_above_the_lowest_of_these_kj_per_mol": 109.3}
{"isomer": "CC#CCC(=O)NCc1cccs1", "enthalpy_above_the_lowest_of_these_kj_per_mol": 113.0}

**C6H9BrO (±0.8 kJ/mol)**

{"isomer": "Br[C@@H]1CC[C@H]1[C@@H]1CO1", "enthalpy_above_the_lowest_of_these_kj_per_mol": 0.0}
{"isomer": "Br[C@@H]1CC[C@H]1[C@H]1CO1", "enthalpy_above_the_lowest_of_these_kj_per_mol": 1.6}
{"isomer": "Br[C@@H]1CC[C@@H]1[C@@H]1CO1", "enthalpy_above_the_lowest_of_these_kj_per_mol": 8.8}
{"isomer": "Br[C@@H]1CC[C@@H]1[C@H]1CO1", "enthalpy_above_the_lowest_of_these_kj_per_mol": 11.8}

**C12H13Br (±2 kJ/mol)**

{"isomer": "Brc1cccc(/C=C/CC2CC2)c1", "enthalpy_above_the_lowest_of_these_kj_per_mol": 0.0}
{"isomer": "C#C[C@@H](Br)CCc1ccc(C)cc1", "enthalpy_above_the_lowest_of_these_kj_per_mol": 22.7}

**C14H17N5S (±1.3 kJ/mol)**

{"isomer": "C[C@@H]([C@@H]1CCc2nccnc21)N1CCc2nnsc2C1", "enthalpy_above_the_lowest_of_these_kj_per_mol": 0.0}
{"isomer": "C[C@@H]([C@H]1CCc2nccnc21)N1CCc2nnsc2C1", "enthalpy_above_the_lowest_of_these_kj_per_mol": 1.1}

**C11H20N2O5S (±3 kJ/mol)**

{"isomer": "COC(=O)[C@@H]1CCC[C@@H](S(N)(=O)=O)[C@@H](CC(N)=O)C1", "enthalpy_above_the_lowest_of_these_kj_per_mol": 0.0}
{"isomer": "CO[C@@H]1C[C@@H](C)[C@@](NC(C)=O)(C(N)=O)[C@@H]1S(C)(=O)=O", "enthalpy_above_the_lowest_of_these_kj_per_mol": 35.0}
{"isomer": "COC(=O)[C@@]12C[C@H](CO)C[C@@H]1C[C@@H](S(N)(=O)=O)CN2", "enthalpy_above_the_lowest_of_these_kj_per_mol": 70.5}

**C7H7BO4 (±2 kJ/mol)**

{"isomer": "O=C(OB(O)O)c1ccccc1", "enthalpy_above_the_lowest_of_these_kj_per_mol": 0.0}
{"isomer": "O=C(O)c1ccccc1B(O)O", "enthalpy_above_the_lowest_of_these_kj_per_mol": 94.2}
{"isomer": "O=C(O)c1cccc(B(O)O)c1", "enthalpy_above_the_lowest_of_these_kj_per_mol": 95.2}
{"isomer": "O=C(O)c1ccc(B(O)O)cc1", "enthalpy_above_the_lowest_of_these_kj_per_mol": 98.3}